## Calculated enthalpies of isomers (isolated molecules, 298.15 K, from a machine-learned potential, ±0.4 kcal/mol)

### C8H10OS

| isomer | relative enthalpy (kcal/mol) |
| --- | --- |
| OCCc1cccc(S)c1 | 0.0 |
| COC/C=C/c1cccs1 | 27.0 |
| C#CCCC(=S)OCC=C | 63.6 |
| C#CC/C=C/[C@@H](S)OC=C | 76.2 |
| C#C[C@@H](C=C)S/C=C/OC | 80.4 |

### C14H15F3O

| isomer | relative enthalpy (kcal/mol) |
| --- | --- |
| FC(F)(F)c1ccc([C@@H]2CC[C@H]([C@H]3CO3)C2)cc1 | 0.0 |
| FC(F)(F)c1ccc([C@@H]2CC[C@H]([C@@H]3CO3)C2)cc1 | 0.8 |
| FC(F)(F)c1ccc([C@@H]2CC[C@@H]([C@@H]3CO3)C2)cc1 | 0.8 |
| FC(F)(F)c1ccc([C@@H]2CC[C@@H]([C@H]3CO3)C2)cc1 | 0.8 |